Calculated positions (Å), a relaxed molecule. Atoms in the order of the SMILES, hydrogens last

atom x y z
F1 -0.942 0.916 -2.088
C2 0.320 0.865 -1.646
F3 0.606 2.083 -1.171
F4 1.111 0.622 -2.673
O5 0.504 -0.096 -0.734
C6 -0.294 0.033 0.456
C7 0.081 -1.144 1.318
Br8 -0.942 -1.055 2.958
H9 -1.350 0.006 0.196
H10 -0.063 0.972 0.954
H11 1.130 -1.119 1.592
H12 -0.162 -2.085 0.839

Bonds of each atom but hydrogen, with their lengths:
F1: C2 1.338
C2: F1 1.338, F3 1.338, F4 1.319, O5 1.338
F3: C2 1.338
F4: C2 1.319
O5: C2 1.338, C6 1.439
C6: O5 1.439, C7 1.506, H9 1.088, H10 1.088
C7: C6 1.506, Br8 1.935, H11 1.084, H12 1.083
Br8: C7 1.935

SMILES: FC(F)(F)OCCBr